Vibrations of N#C[C@@H]1CCOC[C@@H](OC(=O)[C@H]2CCNC2)C1, C12H18N2O3, computed (isolated molecules, harmonic):

Frequencies (harmonic, cm-1): 28, 52, 57, 64, 78, 124, 148, 164, 170, 202, 250, 283, 300, 315, 332, 360, 376, 458, 470, 499, 536, 555, 573, 619, 686, 717, 802, 813, 822, 848, 865, 875, 890, 918, 933, 934, 949, 962, 994, 1030, 1043, 1046, 1057, 1074, 1100, 1114, 1138, 1143, 1151, 1185, 1198, 1216, 1240, 1253, 1268, 1277, 1287, 1289, 1308, 1314, 1330, 1343, 1357, 1367, 1378, 1387, 1396, 1407, 1412, 1418, 1430, 1440, 1477, 1490, 1495, 1499, 1512, 1522, 1539, 1785, 2287, 2978, 3012, 3014, 3031, 3036, 3043, 3061, 3066, 3080, 3082, 3090, 3097, 3104, 3106, 3118, 3118, 3143, 3556
Zero-point energy: 788.1 kJ/mol
Entropy at 298.15 K (vibrations below 60 cm^-1 counted as 60): 530.8 J/(mol K)
Rotational constants (GHz): 0.609, 0.400, 0.345